**Computed electron affinities of radicals (isolated molecules, 298.15 K, from a machine-learned potential, ±2 kJ/mol)**

radical: anion | electron affinity (kJ/mol)
- OCC1C[N]CCO1: OCC1C[N-]CCO1 | 139
- O=[N+]([O-])C1C[N]CCO1: O=[N+]([O-])C1C[N-]CCO1 | 159
- O=CC1CN([S])CCO1: O=CC1CN([S-])CCO1 | 166
- [O]CC1CNCCO1: [O-]CC1CNCCO1 | 196
- [O]C1CN(Cl)CCO1: [O-]C1CN(Cl)CCO1 | 260
- O=CN1CCOC([S])C1: O=CN1CCOC([S-])C1 | 262
- [O]C(=O)N1CCOCC1: O=C([O-])N1CCOCC1 | 337